## Reaction enthalpies from bond strengths (calculated, gas phase, 298.15 K, bond dissociation enthalpies in kcal/mol, machine-learned potential, ±0.5 kcal/mol)

CC(=O)CCCCCO + hydrogen bromide (Br) → CC(=O)C(Br)CCCCO + hydrogen ([H][H])
Broken: C-H in CC(=O)CCCCCO 91.8, Br-H in hydrogen bromide (Br) 87.2
Formed: C-Br in CC(=O)C(Br)CCCCO 61.0, H-H in hydrogen ([H][H]) 104.1
ΔH = 179.0 - 165.1 = 13.9 kcal/mol

NCc1ccccc1C(N)=O + water (O) → NC(=O)c1ccccc1CO + ammonia (N)
Broken: C-N in NCc1ccccc1C(N)=O 76.9, O-H in water (O) 118.6
Formed: C-O in NC(=O)c1ccccc1CO 85.3, N-H in ammonia (N) 107.2
ΔH = 195.5 - 192.5 = 3.0 kcal/mol